**Computed electron affinities of radicals (gas phase, 298.15 K, machine-learned potential, ±2 kJ/mol)**

radical: anion, electron affinity (kJ/mol)
- CN(C)CC#C[CH]C(N)=O: CN(C)CC#C[CH-]C(N)=O, 190.4
- CN(C)CC#CCC([NH])=O: CN(C)CC#CCC([NH-])=O, 302.0
- CN(C)CC#CCC[NH]: CN(C)CC#CCC[NH-], 97.6
- CN(C)CC#CC[S]: CN(C)CC#CC[S-], 225.5
- CN(C)CC#C[CH]S(C)(=O)=O: CN(C)CC#C[CH-]S(C)(=O)=O, 230.5
- [CH2]S(=O)(=O)CC#CCN(C)C: [CH2-]S(=O)(=O)CC#CCN(C)C, 239.6
- COC(=O)[CH]C#CCC(=O)OC: COC(=O)[CH-]C#CCC(=O)OC, 199.3
- COC(=O)[CH]C#CCC(F)(F)F: COC(=O)[CH-]C#CCC(F)(F)F, 214.6
- COC(=O)[CH]C#CCCc1ccccc1: COC(=O)[CH-]C#CCCc1ccccc1, 191.8
- COC(=O)[CH]C#CCN: COC(=O)[CH-]C#CCN, 191.8
- COC(=O)CC#CC[NH]: COC(=O)CC#CC[NH-], 108.0
- COC(=O)[CH]C#CCN(C)C: COC(=O)[CH-]C#CCN(C)C, 192.1
- COC(=O)[CH]C#CCNC(C)=O: COC(=O)[CH-]C#CCNC(C)=O, 215.9
- COC(=O)CC#CC[N]C(C)=O: COC(=O)CC#CC[N-]C(C)=O, 283.7
- [CH2]C(=O)NCC#CCC(=O)OC: [CH2-]C(=O)NCC#CCC(=O)OC, 160.2